# Computed conformers (gas phase, atoms numbered as in the SMILES, hydrogens last, from a machine-learned potential, ±0.4 kJ/mol)

## COC(=O)N1CCN(C)CC1

conformer: shape | energy above the lowest (kJ/mol)
1: C1-O2-C3-O4 2°; O2-C3-N5-C6 -172° | 0.0
2: C1-O2-C3-O4 -1°; O2-C3-N5-C6 179° | 0.4
3: C1-O2-C3-O4 -1°; O2-C3-N5-C6 171° | 0.6
4: C1-O2-C3-O4 1°; O2-C3-N5-C6 -171° | 15.2
5: C1-O2-C3-O4 0°; O2-C3-N5-C6 -170° | 16.4

## COC(=O)N1CCN(N)CC1

1: C1-O2-C3-O4 -1°; O2-C3-N5-C6 11°; C7-N8-N9-H19 -82° | 0.0
2: C1-O2-C3-O4 -1°; O2-C3-N5-C6 16°; C7-N8-N9-H19 -76° | 1.0
3: C1-O2-C3-O4 1°; O2-C3-N5-C6 -12°; C7-N8-N9-H19 -66° | 10.3
4: C1-O2-C3-O4 1°; O2-C3-N5-C6 -1°; C7-N8-N9-H19 153° | 27.9
5: C1-O2-C3-O4 -1°; O2-C3-N5-C6 3°; C7-N8-N9-H19 83° | 28.4

## COC(=O)N1CCN(NC(C)=O)CC1

1: C1-O2-C3-O4 1°; O2-C3-N5-C6 -11°; C7-N8-N9-C10 -128°; N8-N9-C10-C11 10° | 0.0
2: C1-O2-C3-O4 1°; O2-C3-N5-C6 -168°; C7-N8-N9-C10 -119°; N8-N9-C10-C11 0° | 0.5
3: C1-O2-C3-O4 -2°; O2-C3-N5-C6 175°; C7-N8-N9-C10 63°; N8-N9-C10-C11 -179° | 1.2
4: C1-O2-C3-O4 2°; O2-C3-N5-C6 -171°; C7-N8-N9-C10 -153°; N8-N9-C10-C11 -174° | 8.2
5: C1-O2-C3-O4 1°; O2-C3-N5-C6 -7°; C7-N8-N9-C10 -117°; N8-N9-C10-C11 1° | 11.7

## COC(=O)N1CCN(SC)CC1

1: C1-O2-C3-O4 1°; O2-C3-N5-C6 -172°; C7-N8-S9-C10 -66° | 0.0
2: C1-O2-C3-O4 -1°; O2-C3-N5-C6 12°; C7-N8-S9-C10 120° | 4.7
3: C1-O2-C3-O4 -1°; O2-C3-N5-C6 171°; C7-N8-S9-C10 115° | 5.2
4: C1-O2-C3-O4 1°; O2-C3-N5-C6 -171°; C7-N8-S9-C10 -117° | 8.2

## CON1CCN(Br)CC1

1: C1-O2-N3-C4 -122°; O2 on N3 equatorial; Br7 on N6 equatorial | 0.0
2: C1-O2-N3-C4 126°; O2 on N3 axial; Br7 on N6 equatorial | 2.5
3: C1-O2-N3-C4 -121°; O2 on N3 equatorial; Br7 on N6 axial | 4.7
4: C1-O2-N3-C4 120°; O2 on N3 axial; Br7 on N6 axial | 8.0
5: C1-O2-N3-C4 60°; O2 on N3 equatorial; Br7 on N6 equatorial | 22.3

## CON1CCN(C(N)=O)CC1

1: C1-O2-N3-C4 121°; C5-N6-C7-N8 -167°; N6-C7-N8-H19 38° | 0.0
2: C1-O2-N3-C4 -120°; C5-N6-C7-N8 -171°; N6-C7-N8-H19 39° | 2.2
3: C1-O2-N3-C4 119°; C5-N6-C7-N8 170°; N6-C7-N8-H19 32° | 4.5
4: C1-O2-N3-C4 63°; C5-N6-C7-N8 28°; N6-C7-N8-H19 35° | 19.9